## Calculated vibrations of CN(O)c1cnc(OCC(=O)Oc2ccco2)c(OCO)c1, C13H14N2O7 (gas phase, harmonic)

Vibrational wavenumbers, cm⁻¹: 15, 30, 37, 47, 60, 65, 80, 97, 113, 139, 170, 184, 208, 240, 264, 290, 292, 300, 329, 344, 350, 399, 436, 446, 474, 485, 506, 569, 574, 587, 611, 633, 638, 643, 687, 708, 735, 741, 764, 769, 777, 816, 877, 887, 896, 912, 921, 938, 959, 974, 1026, 1032, 1048, 1087, 1097, 1098, 1105, 1132, 1143, 1159, 1180, 1201, 1222, 1250, 1260, 1264, 1278, 1296, 1299, 1326, 1356, 1374, 1415, 1427, 1433, 1441, 1449, 1462, 1475, 1489, 1502, 1515, 1536, 1553, 1629, 1654, 1660, 1834, 3021, 3087, 3090, 3123, 3146, 3156, 3160, 3208, 3243, 3267, 3285, 3302, 3714, 3824
Zero-point energy: 720 kJ/mol
Entropy at 298.15 K (vibrations below 60 cm^-1 counted as 60): 620.2 J/(mol K)
Rotational constants (GHz): 0.440, 0.157, 0.130